Conformers of CS(=O)(=O)[C@]12CC[C@H](C#N)C[C@]1(N)CC2 (calculated, isolated molecules, atoms numbered as in the SMILES, hydrogens last, from a machine-learned potential, ±0.4 kJ/mol)

conformer	shape	energy above the lowest (kJ/mol)
1	C1-S2-C5-C6 -65°; C11-C12-N13-H26 -55°; S2 on C5 axial; C15 on C5 equatorial; C9 on C8 equatorial; N13 on C12 axial; C14 on C12 equatorial	0.00
2	C1-S2-C5-C6 -68°; C11-C12-N13-H26 64°	1.56
3	C1-S2-C5-C6 176°; C11-C12-N13-H26 -62°	11.99
4	C1-S2-C5-C6 42°; C11-C12-N13-H26 -84°	14.44
5	C1-S2-C5-C6 83°; C11-C12-N13-H26 34°; S2 on C5 axial; C15 on C5 equatorial; C9 on C8 equatorial; N13 on C12 axial; C14 on C12 equatorial	22.64